Geometry (calculated, gas phase, Å, at the energy minimum)

13
C4H6O2S
H 0.7671 -1.0030 1.9717
C 0.6852 -1.6277 1.0859
H -1.1802 1.6664 -1.4045
C -0.8854 0.6378 -1.1782
H -0.8205 0.0855 -2.1130
O -1.8892 -0.0248 -0.4223
O 1.5074 2.6854 0.3984
S 1.4488 -0.8107 -0.3352
C 1.0070 1.7259 -0.0182
C 0.4569 0.6283 -0.5090
H 1.2447 -2.5481 1.2425
H -0.3535 -1.8596 0.8731
H -1.9883 0.4446 0.4088

Structure: CSC(=C=O)CO